Electron affinities of radicals (calculated, isolated molecules, 298.15 K, ±0.5 kcal/mol)

radical,anion,electron affinity (kcal/mol)
CC(C)(C)C1=CC=C(CN)[N]1,CC(C)(C)c1ccc(CN)[n-]1,51.4